**Calculated vibrations (isolated molecules, harmonic)**

**O=S(=O)(N[C@H]1C[C@H]2CC[C@@]23CCCC[C@H]13)c1cc(CBr)[nH]n1, C15H22BrN3O2S**

Vibrational wavenumbers, cm⁻¹: 15, 22, 31, 58, 71, 95, 109, 138, 144, 165, 190, 198, 258, 270, 287, 292, 297, 308, 353, 378, 396, 433, 440, 464, 498, 500, 510, 527, 547, 561, 570, 614, 620, 635, 668, 700, 705, 713, 731, 813, 819, 829, 835, 846, 861, 881, 901, 917, 928, 936, 960, 970, 984, 991, 1016, 1040, 1060, 1075, 1078, 1097, 1110, 1117, 1122, 1137, 1151, 1161, 1169, 1181, 1190, 1203, 1214, 1218, 1237, 1243, 1245, 1247, 1269, 1276, 1278, 1288, 1318, 1324, 1335, 1343, 1354, 1371, 1376, 1388, 1411, 1418, 1440, 1459, 1473, 1477, 1488, 1491, 1492, 1494, 1497, 1504, 1507, 1519, 1569, 1607, 2927, 2930, 3019, 3029, 3032, 3033, 3049, 3062, 3070, 3074, 3079, 3082, 3086, 3089, 3112, 3125, 3127, 3142, 3185, 3279, 3570, 3655
Zero-point energy: 10.032 eV
Entropy at 298.15 K (vibrations below 60 cm^-1 counted as 60): 610.3 J/(mol K)
Rotational constants (GHz): 0.266, 0.156, 0.109

**O=S(=O)(N[C@H]1C[C@H]2CC[C@H]2C[C@H]2CSCC[C@H]21)c1cnn[nH]1, C14H22N4O2S2**

Vibrational wavenumbers, cm⁻¹: 20, 43, 53, 57, 78, 87, 102, 136, 165, 177, 196, 221, 244, 248, 264, 278, 286, 300, 339, 355, 375, 388, 409, 437, 451, 459, 518, 548, 603, 616, 629, 640, 649, 679, 686, 692, 736, 738, 771, 811, 816, 840, 868, 878, 901, 918, 936, 957, 964, 973, 984, 988, 1006, 1035, 1039, 1042, 1049, 1077, 1082, 1086, 1104, 1118, 1123, 1133, 1144, 1157, 1173, 1181, 1208, 1218, 1221, 1233, 1241, 1242, 1265, 1267, 1275, 1279, 1288, 1292, 1312, 1323, 1325, 1331, 1337, 1358, 1362, 1372, 1384, 1394, 1396, 1400, 1419, 1421, 1441, 1454, 1466, 1474, 1482, 1485, 1494, 1502, 1507, 1554, 2986, 3010, 3022, 3025, 3028, 3029, 3035, 3040, 3042, 3052, 3057, 3066, 3073, 3084, 3095, 3098, 3109, 3112, 3127, 3285, 3588, 3632
Zero-point energy: 10.023 eV
Entropy at 298.15 K (vibrations below 60 cm^-1 counted as 60): 605.7 J/(mol K)
Rotational constants (GHz): 0.361, 0.197, 0.145

**O=S(=O)(N[C@H]1C[C@H]2CC[C@H]2CC[C@H]1C(F)F)C1CCSCC1, C15H25F2NO2S2**

Vibrational wavenumbers, cm⁻¹: 17, 25, 36, 50, 59, 70, 79, 96, 144, 169, 178, 221, 227, 230, 239, 248, 269, 290, 298, 308, 319, 369, 383, 408, 419, 429, 444, 457, 481, 498, 515, 547, 569, 596, 608, 642, 661, 681, 718, 747, 782, 809, 809, 859, 866, 882, 908, 924, 927, 935, 955, 965, 977, 994, 1002, 1010, 1039, 1042, 1065, 1068, 1080, 1094, 1095, 1111, 1119, 1126, 1138, 1149, 1161, 1164, 1183, 1206, 1210, 1219, 1226, 1240, 1266, 1269, 1275, 1277, 1281, 1289, 1295, 1302, 1305, 1322, 1324, 1344, 1345, 1349, 1364, 1368, 1377, 1387, 1391, 1393, 1399, 1404, 1410, 1458, 1470, 1474, 1476, 1484, 1486, 1489, 1497, 1498, 1503, 1510, 3025, 3028, 3032, 3036, 3037, 3038, 3042, 3042, 3045, 3048, 3054, 3057, 3067, 3069, 3074, 3094, 3094, 3099, 3103, 3110, 3111, 3112, 3120, 3128, 3599
Zero-point energy: 10.875 eV
Entropy at 298.15 K (vibrations below 60 cm^-1 counted as 60): 638.0 J/(mol K)
Rotational constants (GHz): 0.367, 0.144, 0.129

**O=S(=O)(N[C@H]1C[C@H]2CC[C@@H]2CC[C@H]1C(F)F)C1CCSCC1, C15H25F2NO2S2**

Vibrational wavenumbers, cm⁻¹: 17, 33, 40, 47, 68, 73, 95, 109, 135, 166, 176, 191, 211, 234, 249, 264, 264, 281, 294, 310, 340, 356, 384, 393, 430, 439, 452, 479, 499, 522, 543, 559, 564, 598, 616, 628, 666, 669, 696, 729, 753, 833, 838, 848, 862, 880, 893, 920, 943, 945, 954, 966, 975, 999, 1014, 1029, 1032, 1049, 1052, 1067, 1082, 1094, 1103, 1118, 1130, 1148, 1150, 1160, 1164, 1176, 1179, 1182, 1193, 1204, 1218, 1236, 1253, 1259, 1264, 1276, 1284, 1295, 1303, 1305, 1307, 1324, 1329, 1331, 1336, 1345, 1352, 1370, 1372, 1385, 1390, 1395, 1397, 1408, 1428, 1441, 1460, 1487, 1489, 1489, 1493, 1498, 1501, 1502, 1503, 1511, 3000, 3016, 3020, 3025, 3030, 3048, 3053, 3056, 3059, 3060, 3061, 3073, 3074, 3076, 3084, 3086, 3101, 3101, 3112, 3113, 3117, 3120, 3128, 3130, 3545
Zero-point energy: 10.885 eV
Entropy at 298.15 K (vibrations below 60 cm^-1 counted as 60): 634.6 J/(mol K)
Rotational constants (GHz): 0.483, 0.130, 0.111

**O=S(=O)(N[C@H]1C[C@H]2CCC[C@H](NO)[C@@H]2C1)[C@]12CC[C@H]1CCNC2, C16H29N3O3S**

Vibrational wavenumbers, cm⁻¹: 11, 18, 24, 42, 80, 96, 113, 115, 146, 164, 170, 183, 234, 235, 243, 282, 287, 304, 311, 328, 342, 356, 370, 377, 394, 419, 427, 453, 459, 488, 507, 531, 540, 566, 585, 618, 653, 659, 692, 709, 786, 802, 804, 826, 848, 854, 860, 870, 887, 893, 913, 918, 932, 944, 953, 959, 969, 983, 1010, 1014, 1017, 1038, 1051, 1055, 1066, 1081, 1096, 1098, 1102, 1119, 1129, 1135, 1154, 1167, 1177, 1185, 1192, 1202, 1209, 1213, 1226, 1242, 1250, 1263, 1268, 1274, 1275, 1280, 1295, 1304, 1311, 1318, 1324, 1336, 1342, 1344, 1357, 1364, 1369, 1371, 1376, 1380, 1387, 1389, 1400, 1401, 1409, 1420, 1462, 1475, 1481, 1486, 1487, 1490, 1491, 1497, 1498, 1500, 1501, 1504, 1509, 2966, 3006, 3009, 3013, 3018, 3028, 3035, 3036, 3037, 3048, 3055, 3065, 3067, 3069, 3072, 3078, 3086, 3089, 3093, 3103, 3106, 3116, 3118, 3123, 3158, 3470, 3500, 3551, 3834
Zero-point energy: 12.500 eV
Entropy at 298.15 K (vibrations below 60 cm^-1 counted as 60): 634.4 J/(mol K)
Rotational constants (GHz): 0.578, 0.108, 0.102

**O=S(=O)(N[C@H]1C[C@H]2CCC[C@@H](NO)[C@H]2C1)[C@@]12CC[C@H]1CCNC2, C16H29N3O3S**

Vibrational wavenumbers, cm⁻¹: 8, 20, 30, 36, 79, 116, 130, 134, 160, 177, 205, 211, 256, 264, 264, 280, 294, 313, 322, 325, 347, 353, 368, 379, 386, 415, 430, 460, 462, 492, 510, 522, 540, 564, 587, 600, 658, 670, 673, 714, 777, 783, 789, 829, 832, 847, 871, 877, 898, 903, 907, 919, 920, 927, 948, 950, 987, 1003, 1011, 1027, 1032, 1037, 1041, 1052, 1057, 1080, 1099, 1102, 1118, 1120, 1131, 1152, 1156, 1160, 1168, 1174, 1187, 1193, 1208, 1212, 1224, 1228, 1253, 1254, 1275, 1275, 1276, 1279, 1281, 1308, 1315, 1326, 1330, 1332, 1340, 1344, 1348, 1357, 1360, 1365, 1372, 1375, 1382, 1385, 1394, 1402, 1428, 1440, 1461, 1482, 1485, 1489, 1494, 1495, 1495, 1498, 1502, 1504, 1510, 1513, 1541, 2966, 2971, 2993, 3010, 3018, 3023, 3028, 3036, 3043, 3046, 3059, 3062, 3067, 3073, 3082, 3089, 3090, 3093, 3095, 3098, 3104, 3109, 3120, 3135, 3170, 3459, 3556, 3558, 3839
Zero-point energy: 12.519 eV
Entropy at 298.15 K (vibrations below 60 cm^-1 counted as 60): 623.9 J/(mol K)
Rotational constants (GHz): 0.547, 0.114, 0.109